# Bond lengths and angles of C[S@@](=O)C[C@@H](O)[C@H](O)B(O)O (computed, gas phase, atoms numbered as in the SMILES, hydrogens last)

bond    length (Å)
C1-S2   1.793
S2=O3   1.498
S2-C4   1.806
C4-C5   1.517
C5-O6   1.414
C5-C7   1.526
C7-O8   1.452
C7-B9   1.604
B9-O10  1.346
B9-O11  1.360

angle       value (degrees)
C1-S2-O3    105.6
C1-S2-C4    95.5
O3-S2-C4    106.4
S2-C4-C5    113.4
C4-C5-O6    106.9
C4-C5-C7    115.6
O6-C5-C7    110.7
C5-C7-O8    103.1
C5-C7-B9    113.5
O8-C7-B9    110.9
C7-B9-O10   122.7
C7-B9-O11   118.3
O10-B9-O11  118.9